# Heats of reaction (calculated, isolated molecules, 298.15 K, ±1.7 to 4 kJ/mol)

reaction	type	ΔH (kJ/mol)
CC(=O)Oc1ccc(C(F)(F)F)o1 + chlorine, ClCl = CC(=O)Oc1cc(Cl)c(C(F)(F)F)o1 + hydrogen chloride, Cl	chlorination of the aromatic ring	-96.6
CC(=O)Oc1ccc(C(F)(F)F)o1 + nitric acid, O[N+](=O)[O-] = CC(=O)Oc1cc([N+](=O)[O-])c(C(F)(F)F)o1 + water, O	nitration of the aromatic ring with nitric acid	-85.8
CC#CC1C(=O)NC(=O)C1CC + hydrogen, [H][H] = CC=CC1C(=O)NC(=O)C1CC	hydrogenation of the C#C bond to C=C	-168.6
CC#CC1C(=O)NC(=O)C1CC + methane, C = C#CC1C(=O)NC(=O)C1CC + ethane, CC	exchange of groups with methane	31.7
CSCSCC=O + chlorine, ClCl = CSC(Cl)SCC=O + hydrogen chloride, Cl	chlorination of a saturated carbon	-112.8
CSCSCC=O + hydrogen peroxide, OO = CSCS(=O)CC=O + water, O	oxidation of the sulfur atom with hydrogen peroxide	-209.7
C#CCCN + methane, C = ethylacetylene, C#CCC + methylamine, CN	exchange of groups with methane	22.2
C#CCCN + hydrogen, [H][H] = C=CCCN	hydrogenation of the C#C bond to C=C	-165.8
CC(C)(C)C1CCCC1C#N + chlorine, ClCl = CC(C)(C)C1C(Cl)CCC1C#N + hydrogen chloride, Cl	chlorination of a saturated carbon	-124.4
CC(C)(C)C1CCCC1C#N + chlorine, ClCl = CC(C)(C)C1CCC(Cl)C1C#N + hydrogen chloride, Cl	chlorination of a saturated carbon	-126.9
COC(=O)c1nc(F)co1 + chlorine, ClCl = O=C(OCCl)c1nc(F)co1 + hydrogen chloride, Cl	chlorination of a saturated carbon	-113.6
COC(=O)c1nc(F)co1 + nitric acid, O[N+](=O)[O-] = COC(=O)c1nc(F)c([N+](=O)[O-])o1 + water, O	nitration of the aromatic ring with nitric acid	-77.0